Computed enthalpies of isomers (gas phase, 298.15 K)

C3H5F3Si (±0.7 kJ/mol)

isomer	ΔH relative to the lowest isomer listed (kJ/mol)
FC(F)(F)/C=C/[SiH3]	0.0
FC(F)(F)/C=C\[SiH3]	8.0

C9H14O (±0.8 kJ/mol)

isomer	ΔH relative to the lowest isomer listed (kJ/mol)
COC[C@@H]1C=C[C@H](C)C=C1	0.0
COC[C@@H]1C=C[C@@H](C)C=C1	0.0

C8H11Br (±0.8 kJ/mol)

isomer	ΔH relative to the lowest isomer listed (kJ/mol)
C=C(C)/C(=C/Br)C1CC1	0.0
C=C(C)/C(=C\Br)C1CC1	7.9

C6H12N2O3S (±0.9 kJ/mol)

isomer	ΔH relative to the lowest isomer listed (kJ/mol)
CS(=O)(=O)[C@H]1C[C@H](C(N)=O)CN1	0.0
CS(=O)(=O)[C@H]1C[C@@H](C(N)=O)CN1	1.2

C12H24N2O2SSi (±1.2 kJ/mol)

isomer	ΔH relative to the lowest isomer listed (kJ/mol)
CO[C@H]1CN[C@H]([Si](C)(C)C)[C@@H](SC(=O)N2CC2)C1	5.8
CO[C@H]1CN[C@H]([Si](C)(C)C)[C@H](SC(=O)N2CC2)C1	2.5
CO[C@H]1CN[C@@H]([Si](C)(C)C)[C@H](SC(=O)N2CC2)C1	0.0
CO[C@H]1CN[C@@H]([Si](C)(C)C)[C@@H](SC(=O)N2CC2)C1	11.2

C11H17N5O5 (±1.3 kJ/mol)

isomer	ΔH relative to the lowest isomer listed (kJ/mol)
C[C@]1(C#N)[C@H]([N+](=O)[O-])CO[C@H](C/C=N\O)C[C@@]1(N)/C=N\O	12.8
C[C@]1(C#N)[C@H]([N+](=O)[O-])CO[C@H](C/C=N/O)C[C@@]1(N)/C=N\O	10.9
C[C@]1(C#N)[C@H]([N+](=O)[O-])CO[C@H](C/C=N\O)C[C@]1(N)/C=N/O	0.0
C[C@]1(C#N)[C@H]([N+](=O)[O-])CO[C@@H](C/C=N/O)C[C@]1(N)/C=N\O	23.7

C3H5F2NO (±1.4 kJ/mol)

isomer	ΔH relative to the lowest isomer listed (kJ/mol)
C[C@H](N=O)C(F)F	173.8
O=NCCC(F)F	171.8
O[N@]1C[C@H]1C(F)F	210.6
NCC(=O)C(F)F	0.0
C/[N+]([O-])=C/C(F)F	174.8
OC/N=C/C(F)F	39.1
O[C@H]1C[N@]1C(F)F	69.9
O/N=C(\F)CCF	133.0

C7H8N2O3 (±2 kJ/mol)

isomer	ΔH relative to the lowest isomer listed (kJ/mol)
COC(=O)c1ccn(C(N)=O)c1	21.1
C=C[C@H](CC#N)O/C=C/[N+](=O)[O-]	524.1
C=CCN1C(=O)CC(=O)NC1=O	0.0
O=[N+]([O-])c1ccc(CCO)cn1	376.1